Vibrations, computed (isolated molecules, harmonic)

C=C[C@@H]1[C@@H](CCO)C[C@H]2C[C@H](CO)NC[C@@]2(F)[C@H]1C(=O)OC, C16H26FNO4:

Frequencies (harmonic, cm-1): 31, 36, 48, 58, 64, 80, 93, 110, 118, 145, 163, 168, 187, 210, 213, 230, 234, 241, 253, 272, 275, 284, 308, 333, 353, 367, 400, 414, 448, 472, 475, 507, 522, 540, 570, 592, 620, 689, 707, 734, 745, 792, 808, 837, 870, 890, 900, 929, 932, 945, 946, 970, 976, 988, 1008, 1017, 1031, 1047, 1056, 1084, 1089, 1100, 1109, 1116, 1121, 1134, 1143, 1166, 1174, 1178, 1184, 1189, 1203, 1212, 1222, 1230, 1239, 1245, 1266, 1286, 1296, 1313, 1317, 1322, 1328, 1350, 1360, 1365, 1370, 1376, 1381, 1388, 1396, 1402, 1405, 1410, 1422, 1437, 1451, 1463, 1479, 1480, 1487, 1489, 1497, 1500, 1506, 1507, 1522, 1524, 1691, 1782, 2942, 2982, 2983, 2985, 3017, 3020, 3023, 3031, 3039, 3046, 3062, 3066, 3071, 3087, 3088, 3107, 3112, 3129, 3132, 3146, 3148, 3182, 3237, 3514, 3752, 3846
Zero-point energy: 261.2 kcal/mol
Entropy at 298.15 K (vibrations below 60 cm^-1 counted as 60): 656.4 J/(mol K)
Rotational constants (GHz): 0.300, 0.237, 0.149

CO[C@@](Cl)(C#N)CNc1nnc(C#N)c(C)n1, C9H9ClN6O:

Frequencies (harmonic, cm-1): 24, 35, 40, 64, 74, 106, 121, 136, 151, 178, 199, 205, 224, 226, 278, 313, 363, 394, 445, 452, 459, 484, 508, 520, 555, 569, 618, 631, 658, 701, 739, 753, 819, 891, 911, 980, 1038, 1061, 1080, 1107, 1148, 1163, 1187, 1198, 1212, 1236, 1286, 1322, 1365, 1391, 1412, 1462, 1469, 1482, 1484, 1486, 1504, 1515, 1560, 1581, 1604, 2284, 2288, 3046, 3052, 3093, 3120, 3128, 3168, 3171, 3178, 3633
Zero-point energy: 116.3 kcal/mol
Entropy at 298.15 K (vibrations below 60 cm^-1 counted as 60): 558.8 J/(mol K)
Rotational constants (GHz): 0.999, 0.217, 0.205

C1C[C@@H]2CC[C@@H]3CCNC[C@]23C1, C11H19N:

Frequencies (harmonic, cm-1): 125, 141, 190, 200, 208, 279, 307, 368, 382, 458, 478, 523, 554, 582, 617, 660, 733, 773, 789, 833, 860, 877, 888, 897, 918, 939, 963, 984, 998, 1006, 1028, 1035, 1077, 1084, 1108, 1120, 1147, 1157, 1165, 1199, 1214, 1235, 1242, 1248, 1261, 1276, 1285, 1309, 1311, 1320, 1329, 1333, 1356, 1364, 1370, 1383, 1396, 1406, 1414, 1479, 1486, 1490, 1492, 1499, 1503, 1508, 1520, 1523, 2969, 3008, 3022, 3031, 3035, 3040, 3051, 3052, 3058, 3061, 3064, 3076, 3087, 3089, 3090, 3095, 3109, 3113, 3498
Zero-point energy: 181.2 kcal/mol
Entropy at 298.15 K (vibrations below 60 cm^-1 counted as 60): 401.4 J/(mol K)
Rotational constants (GHz): 1.476, 0.912, 0.724